Calculated reaction energies (gas phase, 298.15 K, from a machine-learned potential, ±0.7 kcal/mol)

reaction,type,ΔH (kcal/mol),ΔG (kcal/mol)
CON1CCC(C=O)CC1 + CO ⇌ COC(O)C1CCN(OC)CC1,addition of methanol to the carbonyl group,-11.7,1.2
CON1CCC(C=O)CC1 + ClCl ⇌ CON1CCC(C=O)CC1Cl + Cl,chlorination of a saturated carbon,-33.3,-32.6
CON1CCC(C=O)CC1 + OO ⇌ CON1CCC(C(=O)O)CC1 + O,oxidation of the C(=O)-H group with hydrogen peroxide,-88.0,-86.2
CON1CCC(C=O)CC1 + C ⇌ C=O + CON1CCC(C)CC1,exchange of groups with methane,9.7,8.7
CON1CCC(C=O)CC1 + C#N ⇌ CON1CCC(C(O)C#N)CC1,addition of hydrogen cyanide to the carbonyl group,-13.8,-2.7
CON1CCC(C=O)CC1 + ClCl ⇌ O=CC1CCN(OCCl)CC1 + Cl,chlorination of a saturated carbon,-32.5,-31.5
CON1CCC(C=O)CC1 + NO ⇌ CON1CCC(C=NO)CC1 + O,oxime formation,-13.2,-11.8
CON1CCC(C=O)CC1 + O ⇌ CON1CCC(C(O)O)CC1,hydration of the carbonyl group,-7.7,3.9
CCCNc1cccc(CO)c1 + C ⇌ CCCNc1cccc(C)c1 + CO,exchange of groups with methane,5.0,2.6
CCCNc1cccc(CO)c1 + C ⇌ CC + CCNc1cccc(CO)c1,exchange of groups with methane,2.6,1.8
CCCNc1cccc(CO)c1 + ClCl ⇌ CCC(Cl)Nc1cccc(CO)c1 + Cl,chlorination of a saturated carbon,-34.6,-33.5
CCCNc1cccc(CO)c1 + O[N+](=O)[O-] ⇌ CCCNc1ccc([N+](=O)[O-])c(CO)c1 + O,nitration of the aromatic ring with nitric acid,-32.5,-30.0
CCCNc1cccc(CO)c1 + ClCl ⇌ CC(Cl)CNc1cccc(CO)c1 + Cl,chlorination of a saturated carbon,-32.6,-31.2
CCCNc1cccc(CO)c1 + O[N+](=O)[O-] ⇌ CCCNc1cc(CO)cc([N+](=O)[O-])c1 + O,nitration of the aromatic ring with nitric acid,-31.5,-29.9
CCCNc1cccc(CO)c1 + ClCl ⇌ CCCNc1ccc(Cl)c(CO)c1 + Cl,chlorination of the aromatic ring,-29.8,-28.7
CCCNc1cccc(CO)c1 ⇌ CCCNc1cccc(C=O)c1 + [H][H],loss of hydrogen from the alcohol,13.1,4.8
ON=C(S)Cc1ccccc1 + [H][H] ⇌ ONC(S)Cc1ccccc1,hydrogenation of the C=N bond,-11.0,-2.2
ON=C(S)Cc1ccccc1 + C ⇌ CCc1ccccc1 + ON=CS,exchange of groups with methane,7.8,5.3
ON=C(S)Cc1ccccc1 + O[N+](=O)[O-] ⇌ O=[N+]([O-])c1ccc(CC(S)=NO)cc1 + O,nitration of the aromatic ring with nitric acid,-30.6,-29.0
ON=C(S)Cc1ccccc1 + C ⇌ CC(S)=NO + Cc1ccccc1,exchange of groups with methane,2.1,-0.9
ON=C(S)Cc1ccccc1 + ClCl ⇌ ON=C(S)Cc1cccc(Cl)c1 + Cl,chlorination of the aromatic ring,-29.4,-28.8
ON=C(S)Cc1ccccc1 + ClCl ⇌ ON=C(S)Cc1ccc(Cl)cc1 + Cl,chlorination of the aromatic ring,-29.3,-28.7
ON=C(S)Cc1ccccc1 + O[N+](=O)[O-] ⇌ O=[N+]([O-])c1ccccc1CC(S)=NO + O,nitration of the aromatic ring with nitric acid,-27.6,-25.7
ON=C(S)Cc1ccccc1 + ClCl ⇌ ON=C(S)C(Cl)c1ccccc1 + Cl,chlorination of a saturated carbon,-26.1,-25.3
CSCOC(=O)CCl + ClCl ⇌ CSCOC(=O)C(Cl)Cl + Cl,chlorination of a saturated carbon,-24.0,-23.2
CSCOC(=O)CCl + ClCl ⇌ CSC(Cl)OC(=O)CCl + Cl,chlorination of a saturated carbon,-27.2,-26.7
CSCOC(=O)CCl + O ⇌ CSCOC(=O)CO + Cl,exchange of chlorine for hydroxyl,1.2,1.7
CSCOC(=O)CCl + OO ⇌ CS(=O)COC(=O)CCl + O,oxidation of the sulfur atom with hydrogen peroxide,-49.0,-47.0
CSCOC(=O)CCl + C ⇌ CCl + CSCOC(C)=O,exchange of groups with methane,-1.1,-2.9
CSCOC(=O)CCl + O ⇌ CSCO + O=C(O)CCl,hydrolysis of the C(=O)-O bond,2.3,0.7
CSCOC(=O)CCl + C ⇌ CCCl + CSCOC=O,exchange of groups with methane,4.8,2.8
O=C1CC(S)CCN1 + ClCl ⇌ O=C1CC(S)CC(Cl)N1 + Cl,chlorination of a saturated carbon,-32.7,-31.9
O=C1CC(S)CCN1 + ClCl ⇌ O=C1NCCC(S)C1Cl + Cl,chlorination of a saturated carbon,-26.6,-25.7
O=[N+]([O-])c1coc(S)n1 + ClCl ⇌ O=[N+]([O-])c1nc(S)oc1Cl + Cl,chlorination of the aromatic ring,-22.7,-22.2
O=[N+]([O-])c1coc(S)n1 + O[N+](=O)[O-] ⇌ O=[N+]([O-])c1nc(S)oc1[N+](=O)[O-] + O,nitration of the aromatic ring with nitric acid,-13.2,-12.1
O=[N+]([O-])c1coc(S)n1 + 3 [H][H] ⇌ Nc1coc(S)n1 + 2 O,reduction of the nitro group with hydrogen,-115.3,-112.1
CC(=O)CNC(=O)C(N)O + CN ⇌ CN=C(C)CNC(=O)C(N)O + O,imine formation with methylamine,-0.4,1.2
CC(=O)CNC(=O)C(N)O + C ⇌ CC + NC(O)C(=O)NCC=O,exchange of groups with methane,10.7,10.4
CC(=O)CNC(=O)C(N)O + C ⇌ CC(=O)CNC=O + CC(N)O,exchange of groups with methane,10.2,7.5
CC(=O)CNC(=O)C(N)O + C#N ⇌ CC(O)(C#N)CNC(=O)C(N)O,addition of hydrogen cyanide to the carbonyl group,-13.2,-0.1
CC(=O)CNC(=O)C(N)O + ClCl ⇌ NC(O)C(=O)NCC(=O)CCl + Cl,chlorination of a saturated carbon,-24.1,-22.8
CC(=O)CNC(=O)C(N)O + CO ⇌ COC(C)(O)CNC(=O)C(N)O,addition of methanol to the carbonyl group,-11.0,3.8
CC(=O)CNC(=O)C(N)O + O ⇌ CC(=O)CN + NC(O)C(=O)O,hydrolysis of the C(=O)-N bond,10.4,8.8
CC(=O)CNC(=O)C(N)O + ClCl ⇌ CC(=O)CNC(=O)C(N)(O)Cl + Cl,chlorination of a saturated carbon,-31.3,-30.2